## Enthalpies of isomers of C9H14O (computed, isolated molecules, 298.15 K, ±0.8 kJ/mol)

isomer	relative enthalpy (kJ/mol)
C#CC[C@H]1CC[C@H]1CCO	8
C#CC[C@H]1CC[C@@H]1CCO	0